## Geometry (computed, isolated molecules, Å, at the energy minimum)

### CS(=O)(=O)c1ccc(-c2ccco2)[nH]1, C9H9NO3S

23
CS(=O)(=O)c1ccc(-c2ccco2)[nH]1
C 1.53 -1.07 -0.90
H -2.65 2.37 -0.32
O -2.19 1.67 3.07
C -1.38 -0.88 1.33
H -2.20 -1.22 1.94
H 3.90 -2.40 -2.74
C 0.40 -0.81 -0.05
C -0.50 -1.67 0.56
C 2.09 -2.20 -1.40
C 3.21 -1.78 -2.19
O -0.65 2.91 1.55
H 0.59 1.30 0.09
C -1.00 0.43 1.15
H -3.42 3.23 1.04
C -3.01 2.28 0.70
H -3.76 1.49 0.79
O 2.23 0.03 -1.33
H 3.90 0.32 -2.52
H -0.50 -2.74 0.47
N 0.07 0.47 0.31
C 3.25 -0.43 -2.11
H 1.75 -3.21 -1.23
S -1.66 1.91 1.77

Rotational constants (GHz): 1.750, 0.311, 0.280

### CC(=O)O[C@H]1NC(=O)[C@H]1C(C)=O, C7H9NO4

21
CC(=O)O[C@H]1NC(=O)[C@H]1C(C)=O
H -0.02 2.65 0.40
H 1.25 0.72 1.72
O -0.97 -2.45 1.28
N -0.32 1.73 0.68
H 3.34 0.26 -2.35
O 0.97 -0.14 -0.12
O 2.34 1.62 -0.41
O -2.62 1.70 1.22
H -1.56 -0.58 -1.14
H -3.03 -0.73 -0.20
C -2.08 -1.22 -0.43
H -2.27 -2.20 -0.88
H 2.80 -1.25 -1.58
C -0.85 -0.10 1.53
H 1.71 -0.39 -2.65
C 2.50 -0.26 -1.91
C 1.97 0.53 -0.76
C -1.51 1.23 1.15
H -0.83 -0.28 2.61
C -1.28 -1.38 0.82
C 0.45 0.56 1.01

Rotational constants (GHz): 1.336, 0.730, 0.555

### CC(=O)O[C@H]1NC(=O)[C@@H]1C(C)=O, C7H9NO4

21
CC(=O)O[C@H]1NC(=O)[C@@H]1C(C)=O
H 0.97 0.32 -1.20
O 1.53 2.35 0.15
H -1.56 0.06 -2.02
C -1.55 1.05 -0.08
O -2.52 1.72 0.14
C 0.12 2.93 1.99
O 0.26 -1.85 -2.43
H 1.57 -3.69 -0.25
N -1.17 0.23 -1.11
H 0.26 2.41 2.94
C 0.43 -2.24 -1.30
H -0.31 0.22 1.56
H -0.15 -4.01 -0.29
C 0.60 2.06 0.86
H 0.82 -4.27 -1.76
H 0.66 3.87 2.00
C -0.20 0.80 0.64
C 0.69 -3.65 -0.88
C 0.15 -0.04 -0.59
H -0.95 3.10 1.87
O 0.37 -1.41 -0.24

Rotational constants (GHz): 1.760, 0.549, 0.482

### CCc1ncc(C(=O)Nc2c[nH]c(P(C)C)n2)s1, C11H15N4OPS

33
CCc1ncc(C(=O)Nc2c[nH]c(P(C)C)n2)s1
C -0.76 0.27 -1.18
H -7.43 2.41 -0.36
H -1.73 0.86 1.58
H 3.75 -3.96 1.55
N -3.46 1.86 0.90
H -5.37 3.60 0.41
H 3.50 -2.42 2.40
C 5.41 -0.58 1.24
C 3.33 -1.57 -0.30
C -1.92 0.95 -0.59
H 4.59 -0.17 1.83
O -0.69 0.03 -2.38
C -3.99 2.16 -0.26
N 3.06 -1.72 -1.63
C 4.23 -3.04 1.88
H 5.05 -3.29 2.54
C 1.82 -1.18 -1.89
H 6.26 -0.78 1.88
C -6.48 1.88 -0.29
C 1.41 -0.72 -0.66
C -5.31 2.86 -0.39
H -6.45 1.36 0.66
N 2.33 -0.96 0.31
H 5.71 0.14 0.49
C -2.29 1.18 0.71
H 0.16 0.20 0.66
H 3.67 -2.16 -2.29
S -3.11 1.62 -1.63
H 1.36 -1.16 -2.85
P 4.90 -2.15 0.42
N 0.23 -0.07 -0.31
H -5.35 3.40 -1.34
H -6.44 1.15 -1.09

Rotational constants (GHz): 1.170, 0.111, 0.106

### N[C@H]1NCC[C@H]1/C=N\O, C5H11N3O

20
N[C@H]1NCC[C@H]1/C=N\O
H 0.47 0.59 -2.78
H 0.61 1.88 -1.58
H -1.00 -0.69 -1.31
N -2.11 -0.04 1.97
H -0.78 -1.51 1.75
N 1.62 0.06 -1.08
C 1.23 -0.39 0.26
H 2.48 0.59 -1.07
N 1.22 -1.84 0.40
C 0.51 0.80 -1.71
C -1.04 -0.50 1.44
H -1.57 0.96 -1.04
H 0.71 -2.23 -0.39
H -0.04 1.24 0.82
H 1.93 -0.02 1.01
C -0.71 0.30 -0.96
O -2.37 1.27 1.51
H -3.16 1.49 2.00
H 2.16 -2.19 0.31
C -0.16 0.22 0.47

Rotational constants (GHz): 2.826, 1.173, 0.913